**Acidities (calculated, gas phase, 298.15 K, machine-learned potential, ±0.6 kcal/mol)**

**CC(=O)NC1CC(C(N)=O)OC1=O**

ion formed                     atom  deprotonation enthalpy (kcal/mol)
CC(=O)[N-]C1CC(C(N)=O)OC1=O    N     338.2
CC(=O)NC1CC(C([NH-])=O)OC1=O   N     347.0
CC(=O)N[C-]1CC(C(N)=O)OC1=O    C     348.8
CC(=O)NC1C[C-](C(N)=O)OC1=O    C     362.5
[CH2-]C(=O)NC1CC(C(N)=O)OC1=O  C     365.8

**CC(=O)NC1CC(C2CC2)OC1=O**

ion formed                    atom  deprotonation enthalpy (kcal/mol)
CC(=O)[N-]C1CC(C2CC2)OC1=O    N     350.1
CC(=O)N[C-]1CC(C2CC2)OC1=O    C     357.8
[CH2-]C(=O)NC1CC(C2CC2)OC1=O  C     369.7

**CC(=O)NC1CC(C=O)OC1=O**

ion formed                  atom  deprotonation enthalpy (kcal/mol)
CC(=O)[N-]C1CC(C=O)OC1=O    N     342.0
CC(=O)NC1C[C-](C=O)OC1=O    C     348.6
CC(=O)N[C-]1CC(C=O)OC1=O    C     349.3
[CH2-]C(=O)NC1CC(C=O)OC1=O  C     360.6